Electron affinities of radicals (computed, gas phase, 298.15 K, ±2 kJ/mol)

radical	anion	electron affinity (kJ/mol)
CC1C[N]c2[nH]ncc21	CC1C[N-]c2[nH]ncc21	128
CC1CNC2=C1C=N[N]2	CC1CNc2[n-]ncc21	205
CC1COC(C#N)CC1(CN)B([O])O	CC1COC(C#N)CC1(CN)B([O-])O	364